## Conformers of NCC#Cc1ccc(F)cc1 (calculated, isolated molecules, atoms numbered as in the SMILES, hydrogens last, machine-learned potential, ±0.4 kJ/mol)

conformer: shape, energy above the lowest (kJ/mol)
1: H12-N1-C2-C3 59°, 0.0
2: H12-N1-C2-C3 -60°, 5.9